## Reaction enthalpies from bond strengths, computed (gas phase, 298.15 K, bond dissociation enthalpies in kcal/mol, ±0.6 kcal/mol)

O=C(C=Cc1ccc(F)cc1)OCC(F)F + bromine, BrBr -> FC(F)Br + O=C(C=Cc1ccc(F)cc1)OCBr
Broken: C-C in O=C(C=Cc1ccc(F)cc1)OCC(F)F 92.3, Br-Br in bromine, BrBr 46.0
Formed: C-Br in FC(F)Br 70.0, C-Br in O=C(C=Cc1ccc(F)cc1)OCBr 67.6
ΔH = 138.3 - 137.6 = 0.7 kcal/mol

O=C(C=Cc1ccc(F)cc1)OCc1cccs1 + hydrogen peroxide, OO -> OC=Cc1ccc(F)cc1 + O=C(O)OCc1cccs1
Broken: C-C in O=C(C=Cc1ccc(F)cc1)OCc1cccs1 106.4, O-O in hydrogen peroxide, OO 50.1
Formed: C-O in OC=Cc1ccc(F)cc1 109.1, C-O in O=C(O)OCc1cccs1 111.5
ΔH = 156.5 - 220.6 = -64.1 kcal/mol

O=C(O)C=CC(=O)OCc1ccc(Cl)cc1 + hydrogen chloride, Cl -> O=C(O)C=CC(=O)OCc1ccc(Cl)cc1Cl + hydrogen, [H][H]
Broken: C-H in O=C(O)C=CC(=O)OCc1ccc(Cl)cc1 113.1, Cl-H in hydrogen chloride, Cl 103.0
Formed: C-Cl in O=C(O)C=CC(=O)OCc1ccc(Cl)cc1Cl 96.5, H-H in hydrogen, [H][H] 104.1
ΔH = 216.1 - 200.6 = 15.5 kcal/mol

O=C(O)CCOC(=O)C=CS + hydrogen chloride, Cl -> SC=CCl + O=COCCC(=O)O
Broken: C-C in O=C(O)CCOC(=O)C=CS 109.0, Cl-H in hydrogen chloride, Cl 103.0
Formed: C-Cl in SC=CCl 96.2, C-H in O=COCCC(=O)O 99.5
ΔH = 212.0 - 195.7 = 16.3 kcal/mol